# Enthalpies of isomers (calculated, gas phase, 298.15 K)

## C9H9BN2O4 (±0.03 eV)

isomer: ΔH relative to the lowest isomer listed (eV)
OB(O)n1cc(Oc2cccnc2)cc1O: 0.674
N#Cc1ccc(N[C@@H](B(O)O)C(=O)O)cc1: 0.000

## C21H30OS2 (±0.015 eV)

c1ccc2c(c1)CCCC[C@@H]1CCCC[C@@]21S[C@H]1COCCCS1: 0.147
c1ccc2c(c1)CCCC[C@@H]1CCCC[C@]21S[C@H]1COCCCS1: 0.266
c1ccc2c(c1)CCCC[C@@H]1CCCC[C@]21S[C@@H]1COCCCS1: 0.000
c1ccc2c(c1)CCCC[C@@H]1CCCC[C@@]21S[C@@H]1COCCCS1: 0.111

## C8H10NO3PS (±0.01 eV)

C[S@@](=O)C[P@H]c1ccc([N+](=O)[O-])cc1: 0.031
C[S@@](=O)C[P@@H]c1ccc([N+](=O)[O-])cc1: 0.000